**Calculated heats of reaction (isolated molecules, 298.15 K, machine-learned potential, ±0.5 kcal/mol)**

reaction: type; heat of reaction (kcal/mol); Gibbs energy of reaction (kcal/mol)
N=C(N)C[SiH3] + ClCl → N=C(N)C([SiH3])Cl + Cl: chlorination of a saturated carbon; -26.6; -25.6
N=C(N)C[SiH3] + [H][H] → NC(N)C[SiH3]: hydrogenation of the C=N bond; -11.7; -2.7
N=C(O)CC(F)(F)F + C → CCC(F)(F)F + N=CO: exchange of groups with methane; 3.1; 1.3
N=C(O)CC(F)(F)F + [H][H] → NC(O)CC(F)(F)F: hydrogenation of the C=N bond; -15.6; -6.9
N=C(O)CC1CO1 + [H][H] → NC(O)CC1CO1: hydrogenation of the C=N bond; -14.2; -5.3
N=C(O)CC1CO1 + O → N=C(O)CC(O)CO: opening of the epoxide with water; -23.2; -12.3
N=C(O)CS + C → CCS + N=CO: exchange of groups with methane; 7.5; 5.6
N=C(O)CS + C → CC(=N)O + CS: exchange of groups with methane; 2.3; 0.1
N=C(O)C[N+](=O)[O-] + 3 [H][H] → N=C(O)CN + 2 O: reduction of the nitro group with hydrogen; -109.0; -105.8
N=C(O)C[N+](=O)[O-] + C → CC(=N)O + C[N+](=O)[O-]: exchange of groups with methane; -1.7; -4.7
N=C(O)Cc1ccco1 + ClCl → N=C(O)Cc1ccc(Cl)o1 + Cl: chlorination of the aromatic ring; -26.2; -25.6
N=C(O)Cc1ccco1 + ClCl → N=C(O)C(Cl)c1ccco1 + Cl: chlorination of a saturated carbon; -24.8; -24.1
N=C(S)CCCO + [H][H] → NC(S)CCCO: hydrogenation of the C=N bond; -17.3; -8.6
N=C(S)CCCO + ClCl → N=C(S)CCC(O)Cl + Cl: chlorination of a saturated carbon; -34.6; -33.8
N=CCB(O)O + C → CB(O)O + CC=N: exchange of groups with methane; 7.4; 4.4
N=CCB(O)O + C → C=N + CCB(O)O: exchange of groups with methane; 15.3; 13.1
N=CCBr + Cl → N=CCCl + Br: exchange of bromine for chlorine; 2.3; 2.6
N=CCBr + [H][H] → NCCBr: hydrogenation of the C=N bond; -24.7; -15.9
N=CCC(F)(F)F + C → CCC=N + FC(F)F: exchange of groups with methane; 6.7; 5.6
N=CCC(F)(F)F + C → C=N + CCC(F)(F)F: exchange of groups with methane; 4.0; 2.7
N=CCC1CCC1 + [H][H] → CCC(C)CC=N: opening of the four-membered ring with hydrogen; -34.7; -27.8
N=CCC1CCC1 + C → C=N + CCC1CCC1: exchange of groups with methane; 8.5; 6.8
N=CCCCl + C → C=N + CCCCl: exchange of groups with methane; 7.3; 6.0
N=CCCCl → C=CC=N + Cl: loss of hydrogen chloride; 11.3; 1.4